Calculated positions (Å) and forces (kJ/mol/Å, ±0.9), distorted molecules. Atoms in the order of the SMILES, hydrogens last

C=C[C@H](S/C=C\B(O)O)c1ccc(C)cc1

Energy above the relaxed shape: 64.4 kJ/mol

31
positions, forces
C 2.655 2.881 -0.192 -77.3 17.7 -104.7
C 1.894 2.016 0.473 -1.0 -34.2 -106.5
C 0.797 1.202 -0.172 -27.1 48.7 121.4
S -0.783 1.900 0.540 75.6 22.3 1.8
C -1.925 0.814 -0.143 -190.1 -100.1 -22.1
C -3.181 1.191 -0.587 157.8 -308.7 31.6
B -3.687 2.581 -0.825 -201.0 218.9 -49.7
O -2.967 3.750 -0.694 137.3 -103.0 37.6
O -5.045 2.719 -1.214 208.6 -201.4 66.2
C 0.912 -0.270 0.084 36.3 -64.2 -144.1
C 1.042 -1.132 -1.046 -29.3 -159.6 442.3
C 1.142 -2.533 -0.775 47.4 115.2 -35.4
C 1.223 -3.090 0.507 -63.6 213.5 -57.5
C 1.330 -4.542 0.712 162.7 34.1 76.9
C 1.108 -2.165 1.573 0.8 -138.7 -20.5
C 0.946 -0.816 1.369 -7.0 57.2 17.5
H 3.444 3.417 0.278 43.7 24.7 30.2
H 2.441 3.135 -1.248 20.4 -27.6 67.7
H 2.110 1.798 1.489 5.2 -15.4 80.1
H 0.735 1.377 -1.224 14.3 21.0 -62.3
H -1.663 -0.273 -0.021 -26.2 111.5 -30.9
H -3.829 0.305 -0.849 57.1 110.6 26.0
H -2.020 3.540 -0.415 -162.4 43.6 -48.3
H -5.234 3.617 -1.340 -46.1 185.4 -26.6
H 0.986 -0.783 -2.008 -2.0 79.1 -205.0
H 1.264 -3.155 -1.636 -9.5 -52.1 -31.3
H 2.165 -4.740 1.390 -3.2 -4.6 2.0
H 0.482 -4.951 1.178 -124.6 -56.1 40.1
H 1.567 -5.044 -0.189 -5.5 -53.2 -89.1
H 1.110 -2.592 2.568 4.6 26.8 16.2
H 0.820 -0.163 2.234 4.2 -11.2 -23.4

O=C(O)[C@H](O)CCl

Energy above the relaxed shape: 27.4 kJ/mol

12
positions, forces
O 0.709 1.569 1.202 6.2 1.0 9.1
C 0.626 0.932 0.187 -8.8 43.7 -0.6
O 1.616 0.801 -0.704 1.9 -1.4 0.4
C -0.624 0.182 -0.224 54.9 91.9 13.6
O -1.646 0.419 0.695 5.4 -18.7 -7.6
C -0.247 -1.251 -0.366 -412.1 -227.4 -8.7
Cl 0.377 -1.990 1.094 44.1 2.8 36.7
H 2.377 1.282 -0.354 0.2 0.2 0.6
H -0.926 0.554 -1.209 1.1 -9.3 0.9
H -1.244 0.857 1.456 1.6 -0.9 -1.2
H -1.276 -1.825 -0.561 204.9 113.8 32.3
H 0.354 -1.480 -1.198 100.5 4.1 -75.5

CC(C)(C)/C=C/C=N\C1CCC1

Energy above the relaxed shape: 50.3 kJ/mol

31
positions, forces
C -2.406 0.066 1.001 -2.1 -2.5 1.4
C -1.638 1.234 1.606 -27.9 1.7 8.3
C -1.722 1.166 3.135 5.2 -3.4 2.1
C -2.256 2.554 1.133 -298.8 12.6 95.6
C -0.187 1.229 1.216 0.1 5.5 -2.9
C 0.437 0.347 0.424 -0.7 0.6 -0.6
C 1.865 0.478 0.135 -1.4 3.4 3.4
N 2.591 -0.269 -0.604 1.1 -3.4 -3.4
C 1.971 -1.396 -1.266 -0.4 1.8 -0.6
C 2.895 -2.298 -2.101 0.7 0.5 -1.8
C 1.761 -2.420 -3.143 1.8 2.7 1.9
C 1.158 -1.125 -2.556 0.7 0.0 0.1
H -3.450 0.109 1.314 2.5 1.6 -0.5
H -2.381 0.098 -0.089 0.1 -0.2 -0.4
H -1.996 -0.890 1.328 1.2 -0.1 -0.5
H -1.296 0.234 3.507 0.0 1.4 -1.0
H -2.762 1.223 3.457 -1.1 0.6 -1.4
H -1.179 1.995 3.592 -0.8 -0.5 -0.5
H -1.720 3.408 1.550 -18.5 1.1 6.8
H -2.223 2.630 0.046 -19.2 0.4 3.7
H -3.505 2.631 1.516 359.4 -19.4 -111.6
H 0.404 2.041 1.636 1.2 0.5 0.7
H -0.107 -0.473 -0.025 -0.8 -0.3 0.2
H 2.361 1.324 0.609 -0.1 -0.1 0.2
H 1.384 -2.001 -0.568 -0.3 -0.4 0.7
H 3.280 -3.204 -1.639 -0.1 -0.6 0.1
H 3.722 -1.703 -2.484 -0.6 -0.3 0.0
H 1.124 -3.280 -2.943 -1.2 -1.8 -0.1
H 2.035 -2.417 -4.194 0.0 -0.3 -0.4
H 0.076 -1.038 -2.473 0.4 -0.1 0.2
H 1.555 -0.242 -3.056 -0.4 -1.3 0.6

FC(F)(F)c1ccc(C2=C[C@H]2[SiH3])cc1

Energy above the relaxed shape: 182.1 kJ/mol

23
positions, forces
F -0.510 2.440 3.735 -31.8 -7.9 128.4
C 0.504 2.670 2.936 -52.2 -23.3 -211.1
F 0.429 3.950 2.572 -32.5 68.5 -37.7
F 1.653 2.567 3.535 103.2 -56.1 129.3
C 0.410 1.729 1.730 667.5 474.3 342.0
C -0.718 1.284 1.418 -924.9 -409.8 -237.9
C -0.890 0.422 0.327 372.0 -52.3 -176.1
C 0.323 0.094 -0.447 -233.6 -6.1 74.6
C 0.245 -0.795 -1.587 171.0 26.2 -7.5
C 0.755 -1.518 -2.588 430.5 190.9 0.7
C -0.647 -1.548 -2.432 -464.7 -366.1 -35.5
Si -1.335 -3.282 -1.753 -154.5 199.8 18.7
C 1.536 0.620 -0.058 -16.1 182.4 114.4
C 1.573 1.566 1.022 139.1 -297.4 -206.7
H -1.674 1.432 1.977 124.1 27.6 -14.4
H -1.730 -0.117 -0.034 -108.8 13.9 31.0
H 1.708 -1.711 -3.198 -187.7 12.1 102.6
H -1.379 -1.127 -3.138 43.0 40.6 7.1
H -1.806 -4.197 -2.801 30.9 -21.3 -18.0
H -0.366 -3.839 -0.813 21.5 -21.3 4.2
H -2.659 -2.936 -1.013 92.2 -34.6 -27.2
H 2.390 0.357 -0.642 59.5 4.5 -2.3
H 2.576 1.837 1.338 -47.6 55.3 21.4